Computed bonds broken and formed (isolated molecules, 298.15 K, bond dissociation enthalpies in kJ/mol, machine-learned potential, ±2 kJ/mol)

CCc1cnc(C2CC2)cn1 + chloromethane (CCl) -> methane (C) + CCc1cnc(C2CC2)c(Cl)n1
Broken: H-C in CCc1cnc(C2CC2)cn1 445.9, C-Cl in chloromethane (CCl) 349.7
Formed: H-C in methane (C) 438.0, C-Cl in CCc1cnc(C2CC2)c(Cl)n1 383.1
ΔH = 795.6 - 821.1 = -25.5 kJ/mol

CCc1cnc(CN)cn1 + hydrogen peroxide (OO) -> CC(O)c1cnc(CN)cn1 + water (O)
Broken: C-H in CCc1cnc(CN)cn1 361.6, O-O in hydrogen peroxide (OO) 209.5
Formed: C-O in CC(O)c1cnc(CN)cn1 350.0, H-O in water (O) 496.4
ΔH = 571.1 - 846.4 = -275.3 kJ/mol

CCc1cnc(CO)cn1 + water (O) -> OCCc1cnc(CO)cn1 + hydrogen ([H][H])
Broken: C-H in CCc1cnc(CO)cn1 426.9, O-H in water (O) 496.4
Formed: C-O in OCCc1cnc(CO)cn1 403.5, H-H in hydrogen ([H][H]) 435.4
ΔH = 923.3 - 838.9 = 84.4 kJ/mol